**Conformers, calculated (isolated molecules, atoms numbered as in the SMILES, hydrogens last, ±0.1 kcal/mol)**

CS[C@@H]1CCC(=O)[C@H](C#N)C1:

| conformer | shape | ΔE (kcal/mol) |
| --- | --- | --- |
| 1 | C1-S2-C3-C4 -169° | 0.00 |
| 2 | C1-S2-C3-C4 -69° | 0.29 |
| 3 | C1-S2-C3-C4 63° | 0.50 |
| 4 | C1-S2-C3-C4 175° | 1.06 |
| 5 | C1-S2-C3-C4 -73° | 1.44 |

NC[C@@H]1CC[C@@]2(F)NCC[C@@]12S(=O)(=O)Nc1ncc(S(N)(=O)=O)s1:

| conformer | shape | ΔE (kcal/mol) |
| --- | --- | --- |
| 1 | H25-N1-C2-C3 -88°; N1-C2-C3-C4 -174°; C10-C11-S12-O13 -169°; C11-S12-N15-C16 84°; S12-N15-C16-N17 -151°; hydrogen bond N1-H···O14 2.22 Å | 0.00 |
| 2 | H25-N1-C2-C3 -57°; N1-C2-C3-C4 -65°; C10-C11-S12-O13 57°; C11-S12-N15-C16 84°; S12-N15-C16-N17 -149° | 0.81 |
| 3 | H25-N1-C2-C3 -74°; N1-C2-C3-C4 -67°; C10-C11-S12-O13 -168°; C11-S12-N15-C16 88°; S12-N15-C16-N17 -154° | 2.38 |
| 4 | H25-N1-C2-C3 -83°; N1-C2-C3-C4 -168°; C10-C11-S12-O13 178°; C11-S12-N15-C16 -83°; S12-N15-C16-N17 151° | 4.12 |
| 5 | H25-N1-C2-C3 -168°; N1-C2-C3-C4 52°; C10-C11-S12-O13 -177°; C11-S12-N15-C16 -77°; S12-N15-C16-N17 -10°; hydrogen bond N15-H···N1 1.79 Å | 4.41 |

NC[C@@H]1CC[C@]2(F)NCC[C@@]12S(=O)(=O)Nc1ncc(S(N)(=O)=O)s1:

| conformer | shape | ΔE (kcal/mol) |
| --- | --- | --- |
| 1 | H25-N1-C2-C3 -85°; N1-C2-C3-C4 -177°; C10-C11-S12-O13 66°; C11-S12-N15-C16 93°; S12-N15-C16-N17 -156°; hydrogen bond N1-H···O13 2.25 Å; hydrogen bond N15-H···N8 2.23 Å | 0.00 |
| 2 | H25-N1-C2-C3 -71°; N1-C2-C3-C4 -63°; C10-C11-S12-O13 -163°; C11-S12-N15-C16 95°; S12-N15-C16-N17 -155°; hydrogen bond N15-H···N8 2.23 Å | 2.71 |
| 3 | H25-N1-C2-C3 -173°; N1-C2-C3-C4 -67°; C10-C11-S12-O13 -162°; C11-S12-N15-C16 93°; S12-N15-C16-N17 -157°; hydrogen bond N15-H···N8 2.26 Å | 3.70 |
| 4 | H25-N1-C2-C3 -70°; N1-C2-C3-C4 -64°; C10-C11-S12-O13 67°; C11-S12-N15-C16 105°; S12-N15-C16-N17 -47° | 7.88 |
| 5 | H25-N1-C2-C3 69°; N1-C2-C3-C4 -68°; C10-C11-S12-O13 -160°; C11-S12-N15-C16 102°; S12-N15-C16-N17 -38° | 9.35 |